## Tautomers (calculated, gas phase, 298.15 K, ±0.4 kcal/mol)

tautomer A	tautomer B	ΔH (A to B) (kcal/mol)	ΔG (A to B) (kcal/mol)
FC(F)c1nn[nH]n1	FC(F)c1nnn[nH]1	1.0	0.9
FCNc1nc[nH]n1	FCNc1ncn[nH]1	1.4	1.2
FCN=c1[nH]cn[nH]1	FCNc1ncn[nH]1	-10.6	-10.8
FCNc1nnc[nH]1	FCNc1ncn[nH]1	-6.7	-6.7
FCN=c1nc[nH][nH]1	FCNc1ncn[nH]1	-24.1	-24.6
Fc1cnn[nH]1	Fc1cn[nH]n1	-7.5	-7.4
Fc1c[nH]nn1	Fc1cn[nH]n1	-3.9	-3.9
Fc1cn[nH]n1	Fc1cnn[nH]1	7.5	7.4
Fc1c[nH]nn1	Fc1cnn[nH]1	3.6	3.5